## Computed conformers of CCc1ncccc1-c1ccc(C(F)(F)F)cc1 (isolated molecules, atoms numbered as in the SMILES, hydrogens last, from a machine-learned potential, ±0.4 kJ/mol)

conformer: shape | energy above the lowest (kJ/mol)
1: C1-C2-C3-N4 70°; C7-C8-C9-C10 56°; C11-C12-C13-F14 69° | 0.00
2: C1-C2-C3-N4 -94°; C7-C8-C9-C10 -115°; C11-C12-C13-F14 39° | 0.90
3: C1-C2-C3-N4 -84°; C7-C8-C9-C10 86°; C11-C12-C13-F14 130° | 1.99
4: C1-C2-C3-N4 1°; C7-C8-C9-C10 90°; C11-C12-C13-F14 150° | 4.85